Distorted molecules, calculated positions (bohr) and forces (hartree/bohr, ±0.00018). Atoms in the order of the SMILES, hydrogens last

CN(C[C@@H]1CO1)[N+](=O)[O-]:

Energy above the relaxed shape: 0.0100 hartree

atom x y z Fx Fy Fz
C1 -1.082 -1.846 -2.759 0.0105 0.0030 -0.0354
N2 -0.125 0.606 -1.980 0.0190 0.0185 0.0168
C3 1.136 0.784 0.513 -0.0295 -0.0532 -0.0046
C4 -0.888 0.521 2.518 0.0306 0.0362 0.0018
C5 -0.231 -0.493 5.020 -0.0008 -0.0114 -0.0113
O6 -1.741 -1.826 3.107 -0.0045 -0.0302 0.0165
N7 1.130 2.006 -3.832 -0.0212 -0.0141 -0.0248
O8 2.426 3.794 -3.215 0.0038 0.0015 0.0059
O9 0.645 1.396 -6.036 0.0058 0.0021 0.0140
H10 -2.474 -1.520 -4.288 0.0062 -0.0051 0.0127
H11 -1.931 -2.734 -1.131 0.0011 -0.0026 0.0011
H12 0.498 -2.967 -3.632 -0.0152 0.0039 0.0125
H13 2.431 -0.851 0.744 -0.0009 0.0101 -0.0023
H14 2.076 2.506 0.614 0.0154 0.0278 0.0033
H15 -2.258 1.995 2.474 -0.0132 0.0092 -0.0026
H16 -1.299 0.029 6.681 0.0008 0.0017 -0.0022
H17 1.646 -1.306 5.314 -0.0078 0.0028 -0.0014

CC(=O)OC1C=CC=CC=C1:

Energy above the relaxed shape: 0.0135 hartree

atom x y z Fx Fy Fz
C1 3.827 -2.118 5.545 -0.0007 0.1175 0.0189
C2 1.742 -0.906 4.058 -0.0002 0.0030 0.0014
O3 0.131 0.459 4.900 0.0001 -0.0004 -0.0007
O4 1.906 -1.538 1.593 0.0002 -0.0003 0.0001
C5 0.005 -0.457 -0.009 0.0005 -0.0003 -0.0003
C6 0.018 -1.902 -2.433 0.0008 -0.0002 0.0006
C7 -1.807 -1.540 -4.161 -0.0009 0.0000 -0.0010
C8 -3.736 0.392 -4.004 0.0003 0.0000 0.0004
C9 -3.441 2.717 -2.957 -0.0002 0.0000 -0.0003
C10 -1.145 3.679 -1.828 0.0002 -0.0009 0.0003
C11 0.548 2.259 -0.576 -0.0003 0.0007 -0.0004
H12 3.833 -3.905 5.256 0.0005 -0.1235 -0.0198
H13 3.566 -1.714 7.536 0.0001 0.0018 -0.0003
H14 5.635 -1.376 4.909 0.0001 0.0021 0.0004
H15 -1.835 -0.606 0.916 -0.0004 -0.0001 0.0002
H16 1.518 -3.261 -2.725 -0.0003 0.0003 0.0001
H17 -1.844 -2.745 -5.815 0.0001 0.0002 0.0003
H18 -5.483 0.029 -5.006 0.0000 0.0000 -0.0001
H19 -4.975 4.052 -3.197 0.0002 -0.0001 0.0001
H20 -0.781 5.679 -2.044 0.0001 0.0005 0.0000
H21 2.319 3.043 0.082 -0.0001 -0.0001 0.0000

C=C[C@@H](N=C=O)c1ccc(Cl)cc1:

Energy above the relaxed shape: 0.2959 hartree

atom x y z Fx Fy Fz
C1 1.858 4.357 3.800 0.0809 0.0391 0.1621
C2 0.582 4.070 1.958 -0.0424 -0.0845 -0.1996
C3 1.764 2.244 -0.135 -0.0752 0.0250 -0.0492
N4 4.261 1.517 0.379 0.0228 -0.0457 0.0025
C5 5.041 -0.674 -0.185 -0.3294 0.6330 0.0558
O6 5.930 -2.292 -0.223 0.3292 -0.6102 -0.0342
C7 -0.338 0.056 -0.600 0.0697 0.0880 -0.0899
C8 -1.203 -0.457 -3.086 0.0163 0.0660 -0.0427
C9 -2.815 -2.350 -3.954 0.0230 -0.0087 0.1483
C10 -3.386 -3.710 -1.687 -0.0258 -0.0288 -0.0350
Cl11 -5.538 -6.740 -2.381 0.0338 0.0461 0.0195
C12 -2.528 -3.043 0.787 -0.1917 -0.2875 -0.0378
C13 -1.143 -1.280 1.285 0.0697 0.0842 0.0341
H14 1.092 5.455 5.189 -0.0180 0.0298 0.0431
H15 3.546 3.569 4.357 0.0398 -0.0172 -0.0054
H16 -1.296 4.617 1.772 -0.0265 0.0149 -0.0109
H17 1.991 3.220 -2.051 -0.0193 -0.0023 0.0243
H18 -0.814 1.124 -4.490 0.0062 -0.0238 0.0161
H19 -3.555 -2.834 -5.629 -0.0192 -0.0074 -0.0610
H20 -3.161 -4.884 2.263 0.0184 0.0656 -0.0369
H21 -0.712 -1.200 3.070 0.0378 0.0244 0.0965

C=C(C)C1=CCC[C@@H]1C1CCC1:

Energy above the relaxed shape: 0.0187 hartree

atom x y z Fx Fy Fz
C1 -4.821 -2.043 -1.470 0.0077 0.0037 -0.0012
C2 -3.953 0.354 -1.620 -0.0169 -0.0194 0.0029
C3 -5.208 2.176 -3.324 0.0037 0.0136 -0.0215
C4 -1.970 1.256 -0.001 0.0184 -0.0100 0.0166
C5 -1.217 3.654 0.229 -0.0024 0.0275 -0.0160
C6 0.904 4.039 2.082 -0.0197 0.0219 0.0063
C7 0.834 1.498 3.482 0.0818 -0.0097 -0.0177
C8 -0.337 -0.480 1.735 -0.0260 0.0261 -0.0102
C9 1.398 -2.061 0.165 0.0353 0.0119 -0.0009
C10 3.387 -3.814 1.432 -0.0286 -0.0211 0.0197
C11 5.223 -3.286 -0.681 -0.0029 0.0334 0.0011
C12 3.702 -0.718 -1.197 -0.0136 -0.0495 -0.0217
H13 -3.960 -3.405 -0.225 0.0006 -0.0010 0.0021
H14 -6.346 -2.728 -2.640 -0.0012 0.0026 -0.0011
H15 -6.734 1.279 -4.368 0.0021 -0.0013 -0.0026
H16 -3.822 3.004 -4.682 -0.0109 -0.0059 0.0081
H17 -6.056 3.751 -2.321 0.0013 0.0028 0.0047
H18 -1.976 5.257 -0.899 0.0049 -0.0150 0.0095
H19 0.481 5.713 3.367 0.0063 -0.0213 -0.0133
H20 2.657 4.538 1.063 -0.0040 -0.0072 0.0067
H21 -0.118 1.680 5.197 -0.0188 0.0012 0.0262
H22 2.912 0.966 3.952 -0.0342 0.0049 -0.0020
H23 -1.574 -1.671 2.819 -0.0066 -0.0100 0.0065
H24 0.374 -3.069 -1.282 -0.0050 -0.0053 -0.0024
H25 3.937 -3.060 3.275 0.0037 0.0029 -0.0044
H26 2.758 -5.797 1.806 0.0072 0.0131 -0.0062
H27 7.194 -3.045 -0.204 0.0048 -0.0033 -0.0001
H28 4.975 -4.626 -2.176 0.0010 -0.0047 -0.0111
H29 3.406 -0.172 -3.167 0.0005 -0.0016 0.0022
H30 4.454 0.828 -0.222 0.0114 0.0206 0.0198

CC(=O)OC[C@@](O)(C#N)[N+](=O)[O-]:

Energy above the relaxed shape: 0.1805 hartree

atom x y z Fx Fy Fz
C1 -2.536 -3.210 3.942 0.0535 -0.0451 -0.0786
C2 -2.354 -1.602 1.606 0.0044 0.0456 -0.0815
O3 -3.435 -2.006 -0.538 0.0482 0.0170 0.0922
O4 -0.798 0.650 2.028 -0.0480 -0.0602 0.0164
C5 -0.512 2.552 0.092 0.0951 -0.0996 0.0480
C6 1.343 1.282 -1.817 -0.0540 0.0703 -0.1163
O7 -0.065 0.124 -3.964 -0.0098 -0.0265 0.0832
C8 2.107 3.706 -3.185 0.0881 0.0961 -0.0952
N9 2.989 5.451 -4.572 -0.0654 -0.1185 0.1004
N10 3.749 -0.395 -0.936 -0.1373 0.2487 -0.0212
O11 3.420 -2.368 -1.239 0.0026 -0.2991 -0.0361
O12 4.904 0.988 0.233 0.1304 0.0568 0.0876
H13 -0.605 -4.062 4.424 -0.0253 0.0249 0.0002
H14 -3.329 -1.985 5.198 -0.0261 0.0144 0.0481
H15 -3.486 -4.819 3.030 -0.0157 0.0039 0.0260
H16 0.577 3.865 1.110 0.0052 0.0273 0.0074
H17 -2.196 3.085 -0.527 -0.0673 0.0264 -0.0408
H18 -1.360 -0.880 -2.870 0.0217 0.0177 -0.0397

[N-]=[N+]=CCC(=O)OCC1CC1:

Energy above the relaxed shape: 0.0806 hartree

atom x y z Fx Fy Fz
N1 3.324 8.144 -5.215 0.0599 0.0837 -0.0146
N2 2.184 6.419 -4.994 -0.0365 -0.0482 0.0132
C3 0.805 4.513 -4.697 -0.0848 -0.0704 0.0121
C4 1.750 1.992 -3.504 0.0343 0.0275 -0.0393
C5 0.724 1.414 -0.904 0.2028 -0.1047 -0.1419
O6 -0.755 2.491 0.010 -0.2100 0.1364 0.1344
O7 2.164 -0.435 0.037 -0.0044 -0.0260 0.0274
C8 1.304 -1.306 2.500 0.0312 -0.0129 0.0152
C9 -0.629 -3.418 2.293 0.1306 -0.0337 -0.0575
C10 -2.303 -3.897 4.271 -0.0338 -0.0329 0.0869
C11 -3.217 -2.984 1.935 -0.0736 0.1047 -0.0493
H12 -1.395 4.698 -5.015 0.0539 0.0038 0.0042
H13 3.897 2.280 -3.424 -0.0287 -0.0150 0.0025
H14 1.339 0.359 -4.772 0.0056 0.0128 0.0080
H15 3.162 -1.829 3.589 -0.0381 0.0028 -0.0229
H16 0.473 0.257 3.524 -0.0025 0.0059 0.0009
H17 0.189 -5.146 1.339 -0.0088 0.0218 0.0105
H18 -2.340 -2.599 5.786 0.0002 0.0095 0.0167
H19 -2.832 -5.789 4.809 0.0056 -0.0026 0.0009
H20 -3.718 -0.816 1.815 0.0051 -0.0476 0.0046
H21 -4.348 -4.067 0.713 -0.0080 -0.0149 -0.0121